**Calculated electron affinities of radicals (isolated molecules, 298.15 K, machine-learned potential, ±2 kJ/mol)**

radical: anion; electron affinity (kJ/mol)
N#C[C]1CCCC(C(=O)OO)C1: N#C[C-]1CCCC(C(=O)OO)C1; 164.5
N#C[C]1CCCC(C#N)C1: N#C[C-]1CCCC(C#N)C1; 173.7
[CH2]C(=O)OC1CCCC(SC)C1: [CH2-]C(=O)OC1CCCC(SC)C1; 186.4
CSC1CCCC(C[O])C1: CSC1CCCC(C[O-])C1; 203.5
FC1CCCC([S])C1: FC1CCCC([S-])C1; 223.9
N#CC1CCC[C](C(=O)OO)C1: N#CC1CCC[C-](C(=O)OO)C1; 236.0
FC(F)(F)C1CCCC([S])C1: FC(F)(F)C1CCCC([S-])C1; 236.3
N#CC1CCCC(C(=O)O[O])C1: N#CC1CCCC(C(=O)O[O-])C1; 274.6
CSC1CCCC(OS([O])(=O)=O)C1: CSC1CCCC(OS(=O)(=O)[O-])C1; 479.0